# Geometry, calculated (isolated molecules, Å, at the energy minimum)

34
C10H18BNO4
H -2.8155 0.7332 1.7553
C -1.7896 2.6462 -0.1803
H 1.8142 -0.8023 -2.0519
H -1.4264 -0.5403 3.1795
C -1.7470 0.9474 1.6776
H 3.6012 0.8015 -1.2750
H 2.1592 -3.7569 -1.1901
C -0.9370 -0.2086 2.2629
H -0.4948 -0.4690 -1.3499
H -1.1122 3.3281 0.3453
C 2.7847 0.4846 -0.6299
H -2.0018 0.5500 -0.4309
H 3.1248 -0.3675 -0.0474
H 2.5294 1.3045 0.0375
C 1.2471 1.1608 -2.4216
O 2.0588 -2.8797 -0.8119
H -1.5625 1.8467 2.2702
O -0.0702 -3.7269 -0.3943
C 0.3018 -0.1857 -0.6486
O -1.7566 2.8483 -1.5726
H 1.3254 -1.0279 1.0166
H -2.8076 2.8648 0.1430
H -1.6656 -1.5671 0.7436
C -0.7493 -1.4071 1.3261
C 0.4692 -1.3007 0.3916
N 0.9635 2.0219 -3.1399
H 0.0509 0.1526 2.5521
O -0.0464 1.0568 -0.0646
H -0.6190 -2.2999 1.9429
H -0.9224 -3.5429 0.0017
B 0.8127 -2.6915 -0.2918
C -1.4345 1.2288 0.2144
C 1.5720 0.0888 -1.4734
H -0.8564 2.7094 -1.8863
SMILES: C[C@H](C#N)[C@@H]1O[C@H](CO)CCC[C@H]1B(O)O

15
C7H6OS
S -1.7026 -1.6572 -1.4003
C 0.1495 0.2553 -1.6934
H -0.5505 -0.7081 2.7190
C -0.5452 -0.5129 -0.7526
H -2.0886 -2.1464 -0.2121
C 1.0887 1.1942 -1.2998
H 0.8812 0.7820 2.0440
C -0.2710 -0.3123 0.6142
H -0.0571 0.1049 -2.7446
H 1.6080 1.7709 -2.0520
O -1.7495 -1.9065 1.6513
H 2.0969 2.1278 0.3602
C 0.6836 0.6434 0.9883
C -0.9083 -1.0323 1.7268
C 1.3649 1.3971 0.0511
SMILES: O=Cc1ccccc1S

31
C11H13F2N5
C 0.6084 -2.5556 -2.5649
H 0.7879 1.7899 1.2025
H 4.6568 0.6482 2.5336
H 4.3793 -0.9372 1.8085
F -5.6769 0.4996 0.2483
C -0.9415 0.6835 -0.2188
C 0.9195 -0.6395 -0.9825
H 1.9765 -0.8627 -0.9829
C -1.3154 -1.1555 -1.7963
H -2.0054 -1.7351 -2.3919
H 4.0320 -0.6680 3.5213
H 1.9239 -0.6893 2.1628
N 2.5520 0.7694 0.8408
H 2.1804 0.8780 2.9293
H -0.1622 -3.0687 -3.1345
H -5.1009 2.3842 0.5513
H 1.3670 -2.1894 -3.2565
C -1.8189 -0.0965 -1.0158
N -2.6813 1.9276 0.5908
F -5.3734 1.9296 -1.3707
C 0.4681 0.4149 -0.2250
C 3.9959 -0.2193 2.5308
N -1.3980 1.6672 0.5748
H 3.1969 1.5471 0.7878
C 0.0322 -1.4235 -1.7671
C -4.9371 1.5636 -0.1425
N -3.1368 0.1920 -0.9967
N 1.2814 1.2565 0.4966
C 2.5787 0.1827 2.1791
H 1.0907 -3.2772 -1.9054
C -3.4797 1.1833 -0.2066
SMILES: CCNNc1cc(C)cc2nc(C(F)F)nnc12

20
C5H11BO3
H 1.4771 -1.2972 -0.4581
O -0.0923 0.2393 1.0710
H 2.4640 -0.7197 -1.8103
C 2.0705 -0.4614 -0.8299
H -3.5365 -2.4129 1.3622
O -1.4619 -1.6868 2.3718
O -3.1915 -1.7418 0.7699
H 0.4103 2.3534 -2.0237
H -1.9297 0.7741 0.2649
C 1.2419 0.7850 -0.8889
H 2.9060 -0.3358 -0.1390
C -1.2884 -0.1090 0.3779
H 1.4574 1.5093 1.1105
H -1.0641 -0.4574 -0.6366
C 0.6569 1.2495 0.4162
H 1.4728 1.1589 -2.9524
H -0.6397 -1.2140 2.5373
H 0.0321 2.1341 0.2556
B -2.0133 -1.2332 1.2170
C 1.0283 1.4656 -2.0155
SMILES: C=C(C)COCB(O)O